## Isomers, calculated (isolated molecules, 298.15 K)

### C14H13N7O2 (±1.4 kJ/mol)

isomer: enthalpy above the lowest of these (kJ/mol)
- C=Cc1ncc(/N=N/C#Cn2cnc([C@@H](O)C(C)=O)n2)nc1C: 0
- C=Cc1ncc(/N=N\C#Cn2cnc([C@@H](O)C(C)=O)n2)nc1C: 13

### C7H11NO4 (±0.9 kJ/mol)

- O=C1CC[C@@H]([N+](=O)[O-])C[C@@H]1CO: 0
- O=C1CC[C@@H]([N+](=O)[O-])C[C@H]1CO: 0

### C8H9F3N4O3S (±3 kJ/mol)

- CNc1nc(F)c(C(N)=O)c(S(N)(=O)=O)c1C(F)F: 0
- CNc1c(C(F)(F)F)nnc(C(N)=O)c1S(C)(=O)=O: 132
- CN(C)C(=O)c1nsc([C@@H](/C=N/O)OC(F)(F)F)n1: 194

### C16H28O7 (±1.4 kJ/mol)

- COCOC(=O)[C@@]1(C(C)C)CCOCCC[C@@H]1[C@@H](O)C(=O)OC: 5
- COCOC(=O)[C@@]1(C(C)C)CCOCCC[C@@H]1[C@H](O)C(=O)OC: 5
- COCOC(=O)[C@@]1(C(C)C)CCOCCC[C@H]1[C@H](O)C(=O)OC: 1
- COCOC(=O)[C@@]1(C(C)C)CCOCCC[C@H]1[C@@H](O)C(=O)OC: 0

### C12H22O (±1 kJ/mol)

- C=C[C@@H](COC)C[C@H](C=C)C(C)C: 0
- C=C[C@@H](COC)C[C@@H](C=C)C(C)C: 1

### C4H4N2O3S (±1.9 kJ/mol)

- CSc1cc([N+](=O)[O-])no1: 537
- CSc1nc([N+](=O)[O-])co1: 421
- O=C1CC(=O)N(S)C(=O)N1: 0
- N#CCOC(=S)C[N+](=O)[O-]: 459

### C7H12F2S (±0.8 kJ/mol)

- CS[C@@H]1CC[C@H](C(F)F)C1: 0
- CS[C@@H]1CC[C@@H](C(F)F)C1: 1

### C7H7BrF2 (±1.9 kJ/mol)

- FC(F)[C@H]1C=C[C@@H](Br)C=C1: 0
- FC(F)/C=C/C=C/C=C\Br: 71